Cube of single atoms of H, Na and O, Na17HO, computed

Start (Å):
Na 0.10 -0.04 0.05
Na 1.52 -0.00 0.02
Na 3.15 -0.08 0.10
Na 3.25 1.35 -0.05
Na 3.19 2.92 0.02
Na 2.02 3.24 -0.03
Na 0.60 3.30 -0.12
Na -0.05 2.31 0.05
Na -0.00 0.07 2.56
Na 2.15 0.05 3.22
Na 3.28 0.55 3.23
Na 3.20 2.06 3.27
Na 3.00 3.36 3.19
Na 1.32 3.16 3.30
Na 0.01 3.15 3.36
Na 0.10 1.55 3.21
O 3.32 0.08 1.65
H 3.43 3.25 1.69
Na -0.06 3.36 1.65

Relaxed: Na17HO
Energy released: 10954 kJ/mol, ±2%

Relaxed positions (Å):
Na (0.49, -1.62, -1.28); Na (1.15, 0.70, 1.70); Na (2.55, -2.13, 1.53); Na (3.65, 0.28, -0.21); Na (4.69, 4.40, -0.72); Na (1.65, 3.26, -0.64); Na (2.41, 6.76, -1.35); Na (-1.53, 1.33, 0.08); Na (-1.25, -1.77, 2.00); Na (2.59, -0.16, 4.17); Na (5.29, -0.87, 2.57); Na (3.82, 2.18, 2.14); Na (2.81, 5.65, 2.17); Na (1.60, 3.54, 4.72); Na (-1.79, 4.47, 5.39); Na (-1.25, 1.13, 4.20); O (3.32, -0.07, 2.03); H (3.86, 2.49, -0.21); Na (-0.54, 4.06, 2.09)

Heated to 2200 K, 1.5 ps at each temperature: Na14HO and 3 Na

---

Spiral of single atoms of C and N, C15N14

Start (Å):
N -0.48 0.79 -0.13
C -1.44 -0.05 0.01
N -1.14 -1.51 -0.01
N 0.13 -2.06 0.07
C 1.45 -1.92 -0.01
C 2.46 -0.84 0.09
N 2.76 0.54 -0.05
C 2.35 1.89 -0.04
C 1.34 2.89 0.08
C 0.12 3.41 0.06
C -1.37 3.30 0.02
C -2.66 2.67 0.04
C -3.48 1.50 -0.05
N -4.04 0.30 -0.04
C -4.06 -1.13 -0.01
N -3.66 -2.40 0.07
N -2.75 -3.71 0.05
C -1.52 -4.30 0.13
N -0.26 -4.69 0.00
N 1.17 -4.72 -0.07
C 2.52 -4.27 0.04
N 3.66 -3.48 -0.05
N 4.65 -2.51 0.04
C 5.26 -1.21 0.04
N 5.49 0.32 0.05
C 5.37 1.63 0.03
N 4.86 3.00 0.04
N 4.02 4.09 -0.05
C 3.05 5.23 0.05

Relaxed: C10N6 and C5N8
Energy released: 3291 kJ/mol, ±2%

Relaxed positions (Å):
N 0.54 -3.81 -3.76
C 1.16 -4.22 -2.87
N 1.90 -4.81 -1.88
N 2.29 -4.05 -0.93
C 1.97 -2.75 -0.92
C 1.75 -1.57 -0.68
N 1.67 -0.27 -0.52
C 0.67 0.41 -0.20
C -0.21 1.26 0.11
C -1.18 2.06 0.40
C -2.13 2.85 0.67
C -3.10 3.66 0.95
C -4.11 4.38 1.22
N -4.97 5.24 1.46
C -6.25 4.98 1.75
N -7.38 4.87 2.00
N 0.17 -5.01 1.46
C 1.18 -4.80 1.99
N 2.32 -4.60 2.69
N 3.09 -3.77 2.10
C 3.75 -2.85 1.76
N 4.86 -2.54 1.04
N 4.81 -1.37 0.55
C 4.94 -0.26 0.17
N 4.86 0.55 -0.89
C 4.05 1.43 -1.13
N 3.47 2.48 -1.38
N 2.34 2.52 -2.09
C 1.33 2.73 -2.65

Heated to 2200 K, 1.5 ps at each temperature: C10N6, C3N4 and C2N4

---

Spiral of single atoms of Cl and Na, Na14Cl14

Start (Å):
Na (-2.81, -0.10, -0.03); Cl (-2.18, -2.85, -0.09); Na (0.30, -4.25, 0.07); Cl (3.05, -3.64, -0.02); Na (5.09, -1.59, -0.04); Cl (5.64, 1.15, 0.15); Na (4.77, 3.85, -0.01); Cl (2.76, 5.93, 0.02); Na (0.07, 6.77, -0.00); Cl (-2.70, 6.73, -0.03); Na (-5.38, 5.35, -0.09); Cl (-7.28, 3.18, 0.12); Na (-8.21, 0.53, -0.03); Cl (-8.24, -2.19, 0.11); Na (-7.37, -5.08, 0.04); Cl (-5.53, -7.23, -0.00); Na (-3.24, -8.89, -0.01); Cl (-0.51, -9.66, 0.07); Na (2.49, -9.74, 0.11); Cl (5.28, -8.80, -0.00); Na (7.65, -7.18, -0.04); Cl (9.63, -5.02, 0.00); Na (10.74, -2.32, 0.12); Cl (11.03, 0.44, -0.05); Na (10.95, 3.27, -0.00); Cl (9.97, 6.06, -0.01); Na (8.29, 8.39, 0.03); Cl (6.35, 10.43, -0.04)

Relaxed: Na14Cl14
Energy released: 980 kJ/mol, ±2%

---

Spring of single atoms of C, Cl and Mg, C6Cl12Mg7

Start (Å):
Cl 2.91 -0.02 0.00
Mg 2.36 1.71 0.49
Mg 0.86 2.83 0.72
Mg -1.07 2.83 1.13
Cl -2.45 1.49 1.65
Mg -2.81 -0.26 2.03
Cl -2.16 -1.78 2.45
Mg -0.53 -2.83 2.67
C 1.31 -2.61 3.13
Cl 2.62 -1.18 3.60
C 3.02 0.48 3.99
Mg 2.07 2.19 4.23
Cl 0.31 2.81 4.74
Mg -1.50 2.53 5.07
Cl -2.70 1.24 5.52
C -2.85 -0.79 5.91
C -1.69 -2.22 6.38
Cl -0.05 -2.99 6.69
Cl 1.78 -2.28 7.09
Cl 2.82 -0.83 7.47
Cl 2.78 1.02 7.97
Cl 1.62 2.53 8.25
C -0.28 2.96 8.69
Cl -1.96 2.29 9.06
C -2.88 0.62 9.45

Relaxed: C5Cl10Mg7 and CCl2
Energy released: 1318 kcal/mol, ±2%

Relaxed positions (Å):
Cl (6.78, 0.99, 1.38); Mg (4.68, 0.73, 1.88); Mg (0.88, 1.56, 1.71); Mg (-1.66, 2.80, 1.17); Cl (-3.36, 1.74, 2.66); Mg (-2.12, -0.09, 3.39); Cl (-0.67, -0.30, 1.55); Mg (-0.15, -1.80, 5.25); C (1.60, -1.20, 4.02); Cl (2.30, -1.27, 2.46); C (2.68, 0.58, 2.38); Mg (2.22, 0.94, 4.47); Cl (0.99, 2.99, 3.95); Mg (0.20, 2.63, 6.26); Cl (-1.02, 0.59, 5.50); C (-2.10, -2.06, 4.13); C (-2.23, -3.21, 4.55); Cl (-2.44, -4.74, 5.08); Cl (0.40, -3.05, 6.98); Cl (-1.29, -0.96, 8.99); Cl (2.21, 1.42, 6.74); Cl (-1.57, 5.23, 8.07); C (-0.68, 4.23, 7.09); Cl (-1.82, 1.78, 9.07); C (-2.31, 0.24, 9.65)

---

Spring of single atoms of Mg, Mg25

Start (Å):
Mg 3.05 -0.07 -0.01
Mg 2.18 1.71 0.37
Mg 0.83 2.67 0.82
Mg -1.03 2.70 1.06
Mg -2.47 1.58 1.56
Mg -2.92 -0.27 2.05
Mg -2.20 -1.86 2.39
Mg -0.64 -2.84 2.75
Mg 1.30 -2.62 3.16
Mg 2.60 -1.42 3.55
Mg 2.94 0.50 4.02
Mg 1.95 2.07 4.30
Mg 0.21 2.89 4.77
Mg -1.54 2.62 5.08
Mg -2.79 1.08 5.51
Mg -2.76 -0.79 5.96
Mg -1.83 -2.17 6.21
Mg 0.04 -2.91 6.63
Mg 1.75 -2.26 7.11
Mg 2.84 -0.93 7.56
Mg 2.80 0.92 7.92
Mg 1.63 2.44 8.29
Mg -0.11 2.76 8.73
Mg -1.98 2.15 9.15
Mg -3.02 0.65 9.42

Relaxed: Mg25
Energy released: 2030 kcal/mol, ±2%

Relaxed positions (Å):
Mg 1.35 -1.99 1.66
Mg -0.14 0.51 1.84
Mg 1.40 2.95 2.27
Mg -1.62 3.29 2.37
Mg -3.69 2.51 4.32
Mg -3.07 0.57 2.13
Mg -1.57 -2.05 2.61
Mg 0.44 -4.25 3.47
Mg 3.24 -3.06 3.57
Mg 3.50 -1.45 5.93
Mg 2.77 0.42 3.33
Mg 3.06 3.27 4.64
Mg 0.24 4.93 4.16
Mg -1.92 4.12 6.15
Mg -3.28 1.63 7.06
Mg -2.47 -0.38 4.95
Mg -1.14 -3.17 5.81
Mg 1.82 -3.98 6.08
Mg 0.58 -1.06 4.64
Mg 0.92 -1.39 7.70
Mg 2.16 1.11 6.43
Mg 1.01 3.88 6.78
Mg -0.35 1.78 4.75
Mg -0.40 1.42 7.89
Mg -2.03 -1.03 7.83

Heated to 2200 K, 1.5 ps at each temperature: Mg14, 2 Mg2 and 7 Mg

---

Star of single atoms of C, C21

Start (Å):
C -0.08 4.52 0.04
C -0.42 3.33 0.02
C -0.84 2.05 0.12
C -1.30 0.85 -0.08
C -1.59 -0.38 0.04
C -1.96 -1.59 0.00
C -2.33 -2.88 0.00
C -1.17 -2.51 -0.02
C -0.11 -1.77 -0.01
C 0.94 -1.08 -0.05
C 2.00 -0.26 -0.00
C 3.07 0.47 -0.04
C 4.05 1.21 0.04
C 1.97 1.43 -0.06
C 0.63 1.34 -0.06
C -1.99 1.37 -0.04
C -3.24 1.51 0.01
C -3.09 0.52 0.08
C 1.17 -2.65 0.01
C 2.18 -3.41 -0.00
C 1.96 -1.74 -0.03

Relaxed: C21
Energy released: 1215 kcal/mol, ±2%